**Conformers (calculated, gas phase, atoms numbered as in the SMILES, hydrogens last, ±0.1 kcal/mol)**

**CCO/C(=C(\OC)n1nc(CCO)nc1CO)c1n[nH]c(OC)n1**

conformer	shape	relative energy (kcal/mol)
1	C1-C2-O3-C4 178°; C2-O3-C4-C5 75°; C4-C5-O6-C7 39°; C4-C5-N8-N9 62°; N9-C10-C11-C12 157°; hydrogen bond O13-H···N14 2.04 Å; hydrogen bond O17-H···N24 2.04 Å	0.00
2	C1-C2-O3-C4 62°; C2-O3-C4-C5 -138°; C4-C5-O6-C7 -114°; C4-C5-N8-N9 56°; N9-C10-C11-C12 -8°; hydrogen bond O13-H···N9 2.19 Å	0.40
3	C1-C2-O3-C4 174°; C2-O3-C4-C5 104°; C4-C5-O6-C7 -158°; C4-C5-N8-N9 80°; N9-C10-C11-C12 -101°; hydrogen bond O13-H···N19 2.03 Å	2.34
4	C1-C2-O3-C4 176°; C2-O3-C4-C5 128°; C4-C5-O6-C7 123°; C4-C5-N8-N9 -75°; N9-C10-C11-C12 125°; hydrogen bond O13-H···N14 2.08 Å; hydrogen bond O17-H···N14 2.23 Å	3.23
5	C1-C2-O3-C4 177°; C2-O3-C4-C5 76°; C4-C5-O6-C7 43°; C4-C5-N8-N9 -119°; N9-C10-C11-C12 -11°; hydrogen bond O13-H···N9 2.14 Å	3.71

**CCO/C(=C/[C@@](F)(Cl)c1ccccn1)c1ccns1**

conformer	shape	relative energy (kcal/mol)
1	C1-C2-O3-C4 -180°; C2-O3-C4-C5 0°; C4-C5-C6-F7 78°; C5-C6-C9-C10 127°; O3-C4-C15-C16 -71°	0.00
2	C1-C2-O3-C4 -74°; C2-O3-C4-C5 -9°; C4-C5-C6-F7 74°; C5-C6-C9-C10 131°; O3-C4-C15-C16 120°	0.54
3	C1-C2-O3-C4 83°; C2-O3-C4-C5 -3°; C4-C5-C6-F7 75°; C5-C6-C9-C10 129°; O3-C4-C15-C16 118°	0.85
4	C1-C2-O3-C4 176°; C2-O3-C4-C5 4°; C4-C5-C6-F7 34°; C5-C6-C9-C10 148°; O3-C4-C15-C16 -144°	1.12
5	C1-C2-O3-C4 179°; C2-O3-C4-C5 1°; C4-C5-C6-F7 26°; C5-C6-C9-C10 134°; O3-C4-C15-C16 63°	1.55

**CCO/C(=C/[C@@H]1CN[C@H](B(O)O)[C@H](C)C1)c1nc[nH]n1**

conformer	shape	relative energy (kcal/mol)
1	C1-C2-O3-C4 83°; C2-O3-C4-C5 -4°; C4-C5-C6-C7 -141°; N8-C9-B10-O11 -159°; C9-B10-O11-H32 -176°; C5 on C6 equatorial; B10 on C9 axial; C14 on C13 equatorial; hydrogen bond O12-H···N8 2.11 Å	0.00
2	C1-C2-O3-C4 64°; C2-O3-C4-C5 -133°; C4-C5-C6-C7 -102°; N8-C9-B10-O11 -159°; C9-B10-O11-H32 -177°; C5 on C6 equatorial; B10 on C9 axial; C14 on C13 equatorial; hydrogen bond O12-H···N8 2.11 Å	0.17
3	C1-C2-O3-C4 71°; C2-O3-C4-C5 -110°; C4-C5-C6-C7 -150°; N8-C9-B10-O11 25°; C9-B10-O11-H32 -4°; C5 on C6 equatorial; B10 on C9 axial; C14 on C13 equatorial; hydrogen bond O11-H···N8 2.12 Å	1.11
4	C1-C2-O3-C4 179°; C2-O3-C4-C5 2°; C4-C5-C6-C7 -163°; N8-C9-B10-O11 -176°; C9-B10-O11-H32 -175°; C5 on C6 equatorial; B10 on C9 axial; C14 on C13 equatorial	5.94
5	C1-C2-O3-C4 176°; C2-O3-C4-C5 123°; C4-C5-C6-C7 -136°; N8-C9-B10-O11 118°; C9-B10-O11-H32 -179°; C5 on C6 equatorial; B10 on C9 axial; C14 on C13 equatorial	8.00

**CCO/C(=C\[C@@H]1CN[C@@H](B(O)O)[C@H](C)C1)c1nc[nH]n1**

conformer	shape	relative energy (kcal/mol)
1	C1-C2-O3-C4 180°; C2-O3-C4-C5 -123°; C4-C5-C6-C7 57°; N8-C9-B10-O11 160°; C9-B10-O11-H32 178°; C5 on C6 equatorial; B10 on C9 equatorial; C14 on C13 equatorial; hydrogen bond O12-H···N8 2.11 Å	0.00
2	C1-C2-O3-C4 178°; C2-O3-C4-C5 122°; C4-C5-C6-C7 -136°; N8-C9-B10-O11 27°; C9-B10-O11-H32 -2°; C5 on C6 equatorial; B10 on C9 equatorial; C14 on C13 equatorial; hydrogen bond O11-H···N8 2.24 Å	0.44
3	C1-C2-O3-C4 -69°; C2-O3-C4-C5 -79°; C4-C5-C6-C7 -119°; N8-C9-B10-O11 56°; C9-B10-O11-H32 -179°; C5 on C6 equatorial; B10 on C9 equatorial; C14 on C13 equatorial	1.88
4	C1-C2-O3-C4 -177°; C2-O3-C4-C5 -125°; C4-C5-C6-C7 59°; N8-C9-B10-O11 169°; C9-B10-O11-H32 -1°; C5 on C6 equatorial; B10 on C9 equatorial; C14 on C13 equatorial; hydrogen bond O12-H···N8 2.09 Å	2.90
5	C1-C2-O3-C4 -177°; C2-O3-C4-C5 124°; C4-C5-C6-C7 66°; N8-C9-B10-O11 52°; C9-B10-O11-H32 -178°; C5 on C6 equatorial; B10 on C9 equatorial; C14 on C13 equatorial	5.64

**CCO/C(=C\CCO)[C@@]1(/N=C\[C@@H]2CS2)CNCOC1**

conformer	shape	relative energy (kcal/mol)
1	C1-C2-O3-C4 158°; C2-O3-C4-C5 34°; C4-C5-C6-C7 69°; C5-C6-C7-O8 60°; C6-C7-O8-H30 -53°; C4 on C9 axial; N10 on C9 equatorial	0.00
2	C1-C2-O3-C4 -173°; C2-O3-C4-C5 -78°; C4-C5-C6-C7 115°; C5-C6-C7-O8 175°; C6-C7-O8-H30 60°; C4 on C9 axial; N10 on C9 equatorial	0.24
3	C1-C2-O3-C4 -177°; C2-O3-C4-C5 77°; C4-C5-C6-C7 -122°; C5-C6-C7-O8 63°; C6-C7-O8-H30 -58°; C4 on C9 equatorial; N10 on C9 axial	1.09
4	C1-C2-O3-C4 -176°; C2-O3-C4-C5 -101°; C4-C5-C6-C7 -108°; C5-C6-C7-O8 64°; C6-C7-O8-H30 -45°; C4 on C9 axial; N10 on C9 equatorial	1.80
5	C1-C2-O3-C4 99°; C2-O3-C4-C5 77°; C4-C5-C6-C7 9°; C5-C6-C7-O8 54°; C6-C7-O8-H30 -74°; C4 on C9 equatorial; N10 on C9 axial	3.27

**CCO/C(=C\N1CC[C@@H](NN)C1)C(=O)Nc1cnsc1CC**

conformer	shape	relative energy (kcal/mol)
1	C1-C2-O3-C4 73°; C2-O3-C4-C5 75°; C4-C5-N6-C7 30°; C8-C9-N10-N11 -179°; C9-N10-N11-H35 88°	0.00
2	C1-C2-O3-C4 179°; C2-O3-C4-C5 84°; C4-C5-N6-C7 22°; C8-C9-N10-N11 -60°; C9-N10-N11-H35 -149°	0.97
3	C1-C2-O3-C4 177°; C2-O3-C4-C5 85°; C4-C5-N6-C7 22°; C8-C9-N10-N11 65°; C9-N10-N11-H35 95°	1.02
4	C1-C2-O3-C4 72°; C2-O3-C4-C5 72°; C4-C5-N6-C7 178°; C8-C9-N10-N11 -70°; C9-N10-N11-H35 -87°	1.37
5	C1-C2-O3-C4 74°; C2-O3-C4-C5 72°; C4-C5-N6-C7 31°; C8-C9-N10-N11 -73°; C9-N10-N11-H35 86°	1.58